**Vibrations (calculated, gas phase, harmonic)**

**O=C(O[C@@H](F)C#C[C@@H]1c2nn[nH]c2CC[C@@H]1CCO)c1ccns1, C15H15FN4O3S**

Vibrational wavenumbers, cm⁻¹: 2, 16, 22, 40, 44, 58, 60, 76, 82, 110, 132, 173, 184, 195, 201, 244, 266, 276, 286, 297, 313, 357, 377, 398, 405, 427, 476, 495, 527, 532, 544, 565, 592, 600, 651, 681, 690, 700, 724, 761, 780, 787, 805, 841, 851, 856, 884, 905, 923, 936, 942, 989, 1021, 1030, 1035, 1053, 1059, 1064, 1078, 1097, 1108, 1111, 1140, 1173, 1188, 1192, 1212, 1240, 1244, 1244, 1260, 1267, 1273, 1303, 1311, 1326, 1332, 1344, 1367, 1380, 1390, 1393, 1397, 1399, 1411, 1443, 1456, 1478, 1487, 1496, 1527, 1538, 1562, 1650, 1807, 2323, 3016, 3030, 3034, 3036, 3049, 3057, 3064, 3079, 3087, 3093, 3125, 3214, 3245, 3667, 3859
Zero-point energy: 777 kJ/mol
Entropy at 298.15 K (vibrations below 60 cm^-1 counted as 60): 659.0 J/(mol K)
Rotational constants (GHz): 0.304, 0.111, 0.101

**O=C(O[C@@H](F)C#C[C@H]1c2nn[nH]c2CC[C@@H]1CCO)c1ccns1, C15H15FN4O3S**

Vibrational wavenumbers, cm⁻¹: 2, 19, 22, 33, 43, 64, 76, 81, 88, 119, 129, 169, 180, 191, 215, 222, 266, 277, 282, 309, 328, 361, 378, 390, 439, 445, 481, 496, 501, 523, 540, 566, 573, 597, 632, 675, 699, 709, 721, 763, 788, 792, 795, 835, 850, 853, 878, 901, 926, 933, 947, 980, 1018, 1023, 1037, 1049, 1062, 1063, 1078, 1103, 1107, 1114, 1126, 1183, 1188, 1194, 1208, 1225, 1244, 1260, 1274, 1284, 1286, 1312, 1322, 1329, 1339, 1350, 1379, 1382, 1388, 1396, 1400, 1403, 1409, 1421, 1446, 1475, 1488, 1494, 1515, 1528, 1555, 1654, 1799, 2325, 3012, 3013, 3026, 3039, 3040, 3042, 3070, 3085, 3091, 3094, 3129, 3213, 3248, 3664, 3825
Zero-point energy: 777 kJ/mol
Entropy at 298.15 K (vibrations below 60 cm^-1 counted as 60): 655.5 J/(mol K)
Rotational constants (GHz): 0.407, 0.090, 0.082

**COC(=O)CSCCF, C5H9FO2S**

Vibrational wavenumbers, cm⁻¹: 40, 44, 97, 118, 134, 159, 216, 255, 294, 313, 423, 467, 611, 683, 726, 804, 827, 866, 939, 980, 1045, 1059, 1105, 1163, 1186, 1220, 1236, 1254, 1271, 1332, 1336, 1427, 1455, 1465, 1481, 1497, 1508, 1512, 1784, 3053, 3063, 3067, 3102, 3111, 3126, 3150, 3174, 3182
Zero-point energy: 373 kJ/mol
Entropy at 298.15 K (vibrations below 60 cm^-1 counted as 60): 428.5 J/(mol K)
Rotational constants (GHz): 2.784, 0.707, 0.653

**CP(C)c1ccc([N+](=O)[O-])s1, C6H8NO2PS**

Vibrational wavenumbers, cm⁻¹: 12, 70, 84, 111, 165, 198, 209, 215, 255, 305, 307, 353, 473, 487, 503, 579, 670, 690, 725, 746, 764, 828, 829, 842, 892, 914, 928, 971, 1012, 1062, 1150, 1238, 1321, 1335, 1348, 1385, 1456, 1464, 1467, 1476, 1479, 1561, 1587, 3029, 3032, 3118, 3118, 3133, 3134, 3218, 3248
Zero-point energy: 356 kJ/mol
Entropy at 298.15 K (vibrations below 60 cm^-1 counted as 60): 452.5 J/(mol K)
Rotational constants (GHz): 2.125, 0.457, 0.417

**Cc1cc(Br)cc(/N=C/N(CNC(C)C)C(=O)c2nsc(F)n2)c1, C15H17BrFN5OS**

Vibrational wavenumbers, cm⁻¹: 13, 23, 24, 25, 26, 35, 48, 65, 90, 92, 136, 150, 156, 179, 207, 219, 219, 229, 256, 267, 277, 288, 310, 328, 344, 364, 379, 403, 409, 425, 468, 480, 519, 530, 542, 579, 585, 599, 621, 636, 684, 704, 745, 781, 794, 795, 834, 844, 856, 868, 877, 892, 904, 938, 954, 971, 974, 983, 998, 1013, 1037, 1063, 1072, 1124, 1127, 1179, 1192, 1194, 1220, 1259, 1263, 1270, 1298, 1303, 1326, 1357, 1380, 1386, 1399, 1412, 1417, 1420, 1425, 1437, 1456, 1477, 1485, 1486, 1492, 1496, 1496, 1508, 1510, 1523, 1533, 1577, 1620, 1638, 1682, 1754, 2940, 3034, 3039, 3041, 3108, 3109, 3113, 3116, 3125, 3127, 3131, 3145, 3166, 3181, 3201, 3216, 3538
Zero-point energy: 823 kJ/mol
Entropy at 298.15 K (vibrations below 60 cm^-1 counted as 60): 697.4 J/(mol K)
Rotational constants (GHz): 0.223, 0.086, 0.071